## Bonds broken and formed, calculated (gas phase, 298.15 K, bond dissociation enthalpies in kcal/mol, ±0.5 kcal/mol)

CC(=O)NCC(C)(C)C + chlorine (ClCl) → CC(C)(C)CNC(=O)CCl + hydrogen chloride (Cl); broken C-H in CC(=O)NCC(C)(C)C 98.5, Cl-Cl in chlorine (ClCl) 57.8; formed C-Cl in CC(C)(C)CNC(=O)CCl 80.8, H-Cl in hydrogen chloride (Cl) 103.0; ΔH 156.3 - 183.8 = -27.5 kcal/mol

CCCC(=O)C(C)=O + methane (C) → CCCC(C)=O + acetaldehyde (CC=O); broken C-C in CCCC(=O)C(C)=O 73.5, C-H in methane (C) 104.7; formed C-C in CCCC(C)=O 84.3, C-H in acetaldehyde (CC=O) 89.1; ΔH 178.2 - 173.4 = 4.8 kcal/mol

OCCc1ncc(Br)s1 + water (O) → OCCc1ncc(O)s1 + hydrogen bromide (Br); broken C-Br in OCCc1ncc(Br)s1 83.8, O-H in water (O) 118.6; formed C-O in OCCc1ncc(O)s1 110.6, Br-H in hydrogen bromide (Br) 87.2; ΔH 202.4 - 197.8 = 4.6 kcal/mol

CS(=O)C(=N)CCl + chlorine (ClCl) → N=C(CCl)S(=O)CCl + hydrogen chloride (Cl); broken C-H in CS(=O)C(=N)CCl 100.6, Cl-Cl in chlorine (ClCl) 57.8; formed C-Cl in N=C(CCl)S(=O)CCl 79.7, H-Cl in hydrogen chloride (Cl) 103.0; ΔH 158.4 - 182.7 = -24.3 kcal/mol